Calculated conformers of C[Si](C)(C)/C(=C/CO)C1CC1 (gas phase, atoms numbered as in the SMILES, hydrogens last, ±0.004 eV):

conformer  shape                                                                        ΔE (eV)
1          C1-Si2-C5-C6 -111°; C5-C6-C7-O8 138°; C6-C7-O8-H24 -60°; Si2-C5-C9-C10 -65°  0.000
2          C1-Si2-C5-C6 -116°; C5-C6-C7-O8 -125°; C6-C7-O8-H24 56°; Si2-C5-C9-C10 -60°  0.001
3          C1-Si2-C5-C6 115°; C5-C6-C7-O8 -46°; C6-C7-O8-H24 57°; Si2-C5-C9-C10 68°     0.022
4          C1-Si2-C5-C6 -2°; C5-C6-C7-O8 -150°; C6-C7-O8-H24 179°; Si2-C5-C9-C10 68°    0.024